Computed conformers (gas phase, atoms numbered as in the SMILES, hydrogens last, ±0.004 eV)

CN(C)[C@@]12CCCCC[C@@](C#N)(N(C)C)[C@H]1CC2

conformer  shape                                   energy above the lowest (eV)
1          C1-N2-C4-C5 178°; C9-C10-N13-C14 -35°   0.000
2          C1-N2-C4-C5 61°; C9-C10-N13-C14 -56°    0.077
3          C1-N2-C4-C5 60°; C9-C10-N13-C14 -162°   0.125
4          C1-N2-C4-C5 -62°; C9-C10-N13-C14 -178°  0.150

CN(C)[C@@]12CCCCC[C@](C#N)(N(C)C)[C@@H]1CC2

conformer  shape                                   energy above the lowest (eV)
1          C1-N2-C4-C5 -166°; C9-C10-N13-C14 69°   0.000
2          C1-N2-C4-C5 59°; C9-C10-N13-C14 68°     0.031
3          C1-N2-C4-C5 -69°; C9-C10-N13-C14 178°   0.048
4          C1-N2-C4-C5 65°; C9-C10-N13-C14 -71°    0.071
5          C1-N2-C4-C5 -168°; C9-C10-N13-C14 171°  0.075

CN(C)[C@@]1(C#N)NCC[C@@H]1OC(F)(F)F

conformer  shape                                                        energy above the lowest (eV)
1          C1-N2-C4-C5 -66°; C9-C10-O11-C12 107°; C10-O11-C12-F13 -59°  0.000
2          C1-N2-C4-C5 55°; C9-C10-O11-C12 91°; C10-O11-C12-F13 64°     0.062
3          C1-N2-C4-C5 67°; C9-C10-O11-C12 85°; C10-O11-C12-F13 -58°    0.071
4          C1-N2-C4-C5 52°; C9-C10-O11-C12 94°; C10-O11-C12-F13 -56°    0.075

CN(C)[C@@]1(C(=O)N2CC[C@@H]2C(=O)O)CCOC1

conformer  shape                                                                                                                           energy above the lowest (eV)
1          C1-N2-C4-C5 173°; N2-C4-C5-O6 139°; C4-C5-N7-C8 12°; C9-C10-C11-O12 26°; C10-C11-O13-H29 4°; hydrogen bond O13-H···O6 1.69 Å    0.000
2          C1-N2-C4-C5 -60°; N2-C4-C5-O6 125°; C4-C5-N7-C8 -165°; C9-C10-C11-O12 31°; C10-C11-O13-H29 2°; hydrogen bond O13-H···N2 1.64 Å  0.023
3          C1-N2-C4-C5 -60°; N2-C4-C5-O6 -12°; C4-C5-N7-C8 17°; C9-C10-C11-O12 21°; C10-C11-O13-H29 4°; hydrogen bond O13-H···O6 1.72 Å    0.154
4          C1-N2-C4-C5 -65°; N2-C4-C5-O6 -78°; C4-C5-N7-C8 19°; C9-C10-C11-O12 22°; C10-C11-O13-H29 4°; hydrogen bond O13-H···O6 1.69 Å    0.184

CN(C)[C@@]1(C(=O)N2CC[C@H]2C(=O)O)CCOC1

conformer  shape                                                                                                                           energy above the lowest (eV)
1          C1-N2-C4-C5 53°; N2-C4-C5-O6 -121°; C4-C5-N7-C8 -9°; C9-C10-C11-O12 -25°; C10-C11-O13-H29 -3°; hydrogen bond O13-H···O6 1.72 Å  0.000
2          C1-N2-C4-C5 -63°; N2-C4-C5-O6 151°; C4-C5-N7-C8 179°; C9-C10-C11-O12 -8°; C10-C11-O13-H29 -3°; hydrogen bond O13-H···N2 1.69 Å  0.003
3          C1-N2-C4-C5 -67°; N2-C4-C5-O6 72°; C4-C5-N7-C8 -22°; C9-C10-C11-O12 -20°; C10-C11-O13-H29 -3°; hydrogen bond O13-H···O6 1.71 Å  0.041
4          C1-N2-C4-C5 64°; N2-C4-C5-O6 13°; C4-C5-N7-C8 -11°; C9-C10-C11-O12 -23°; C10-C11-O13-H29 -3°; hydrogen bond O13-H···O6 1.71 Å   0.099
5          C1-N2-C4-C5 -162°; N2-C4-C5-O6 -142°; C4-C5-N7-C8 163°; C9-C10-C11-O12 -109°; C10-C11-O13-H29 -175°                             0.158

CN(C)[C@@]1(C(=O)Nc2ccco2)CCC[C@H]2CNCN[C@H]21

conformer  shape                                                                                                                                                                                          energy above the lowest (eV)
1          C1-N2-C4-C5 -157°; N2-C4-C5-O6 -142°; C4-C5-N7-C8 179°; C5-N7-C8-C9 -2°; N2 on C4 equatorial; C5 on C4 axial; C17 on C16 equatorial; N20 on C21 axial; C15 on C16 axial; C4 on C21 equatorial  0.000
2          C1-N2-C4-C5 68°; N2-C4-C5-O6 -146°; C4-C5-N7-C8 176°; C5-N7-C8-C9 -2°                                                                                                                          0.223
3          C1-N2-C4-C5 -159°; N2-C4-C5-O6 -146°; C4-C5-N7-C8 178°; C5-N7-C8-C9 -3°                                                                                                                        0.274
4          C1-N2-C4-C5 -147°; N2-C4-C5-O6 83°; C4-C5-N7-C8 176°; C5-N7-C8-C9 -3°; N2 on C4 equatorial; C5 on C4 axial; C17 on C16 equatorial; N20 on C21 axial; C15 on C16 axial; C4 on C21 equatorial    0.311